Calculated positions (Å) and forces (kcal/mol/Å, ±0.2), a distorted molecule. Atoms in the order of the SMILES, hydrogens last

N#C[C@@](O)(CCCl)OC(F)(F)F:

Energy above the relaxed shape: 6.2 kcal/mol

atom  x (Å)   y (Å)   z (Å)   Fx (kcal/mol/Å)  Fy (kcal/mol/Å)  Fz (kcal/mol/Å)
N1    -2.946  -0.798  1.065   -2.1             -0.3             0.6
C2    -1.848  -0.639  0.749   2.5              0.8              -0.6
C3    -0.476  -0.412  0.228   0.4              -4.9             -1.3
O4    0.289   -1.474  0.648   -1.1             1.4              -0.5
C5    -0.562  -0.236  -1.291  0.0              0.9              0.5
C6    0.703   0.274   -1.947  0.4              -0.7             0.2
Cl7   2.064   -0.892  -1.833  -0.2             0.1              -0.1
O8    0.010   0.853   0.708   11.8             -0.3             11.9
C9    0.456   0.935   1.989   39.0             -15.6            3.1
F10   -0.330  0.300   2.848   15.4             1.3              -5.5
F11   0.490   2.217   2.307   9.2              -13.6            -1.4
F12   1.808   0.398   2.131   -75.4            30.7             -7.3
H13   1.097   -1.498  0.116   0.3              0.2              0.6
H14   -0.868  -1.191  -1.712  -0.2             -0.3             -0.1
H15   -1.349  0.492   -1.495  0.0              0.0              -0.1
H16   0.533   0.428   -3.007  -0.1             0.2              -0.1
H17   1.049   1.194   -1.492  0.1              0.2              0.0